**Computed isomers of C13H7BrN6O2 (isolated molecules, 298.15 K, ±0.3 kcal/mol)**

{"isomer": "O=[N+]([O-])c1cc2nc(Br)nnc2nc1/C=N/c1ccccc1", "relative_enthalpy_kcal_per_mol": 0.0}
{"isomer": "O=[N+]([O-])c1cc2nc(Br)nnc2nc1/C=N\\c1ccccc1", "relative_enthalpy_kcal_per_mol": 3.4}